Conformers, calculated (gas phase, atoms numbered as in the SMILES, hydrogens last, ±0.1 kcal/mol)

C#CCNC(N)=S

| conformer | shape | energy above the lowest (kcal/mol) |
| --- | --- | --- |
| 1 | C2-C3-N4-C5 -176°; C3-N4-C5-N6 -174°; N4-C5-N6-H12 -27° | 0.00 |
| 2 | C2-C3-N4-C5 -74°; C3-N4-C5-N6 10°; N4-C5-N6-H12 29° | 0.28 |
| 3 | C2-C3-N4-C5 -90°; C3-N4-C5-N6 170°; N4-C5-N6-H12 26° | 0.92 |
| 4 | C2-C3-N4-C5 -172°; C3-N4-C5-N6 -7°; N4-C5-N6-H12 -171° | 1.81 |

C=C/C=C(/Cl)C(=O)[C@H]1CO1

| conformer | shape | energy above the lowest (kcal/mol) |
| --- | --- | --- |
| 1 | C1-C2-C3-C4 -180°; C3-C4-C6-O7 -25°; C4-C6-C8-C9 133° | 0.00 |
| 2 | C1-C2-C3-C4 179°; C3-C4-C6-O7 24°; C4-C6-C8-C9 143° | 0.67 |
| 3 | C1-C2-C3-C4 -177°; C3-C4-C6-O7 -146°; C4-C6-C8-C9 176° | 2.11 |
| 4 | C1-C2-C3-C4 38°; C3-C4-C6-O7 -137°; C4-C6-C8-C9 154° | 4.03 |

Cc1ccc([C@H]2C(=O)OC[C@@H]2CO)cc1

| conformer | shape | energy above the lowest (kcal/mol) |
| --- | --- | --- |
| 1 | C4-C5-C6-C7 -43°; C10-C11-C12-O13 -60°; C11-C12-O13-H27 -178° | 0.00 |
| 2 | C4-C5-C6-C7 141°; C10-C11-C12-O13 60°; C11-C12-O13-H27 175° | 0.57 |
| 3 | C4-C5-C6-C7 -50°; C10-C11-C12-O13 171°; C11-C12-O13-H27 51° | 0.77 |
| 4 | C4-C5-C6-C7 -15°; C10-C11-C12-O13 64°; C11-C12-O13-H27 -176° | 1.09 |
| 5 | C4-C5-C6-C7 -103°; C10-C11-C12-O13 65°; C11-C12-O13-H27 -176° | 1.46 |